## Reaction enthalpies from bond strengths, computed (gas phase, 298.15 K, bond dissociation enthalpies in kJ/mol, ±3 kJ/mol)

CCc1cc(N(C)C)c(C(F)(F)F)o1 + chloromethane (CCl) → trimethylamine (CN(C)C) + CCc1cc(Cl)c(C(F)(F)F)o1
Broken: N-C in CCc1cc(N(C)C)c(C(F)(F)F)o1 414, C-Cl in chloromethane (CCl) 350
Formed: N-C in trimethylamine (CN(C)C) 330, C-Cl in CCc1cc(Cl)c(C(F)(F)F)o1 414
ΔH = 764 - 744 = 20 kJ/mol